Conformers, calculated (gas phase, atoms numbered as in the SMILES, hydrogens last, from a machine-learned potential, ±0.4 kJ/mol)

CP(C)c1c(C(F)F)cc(/C=N/[C@@H]2CCCCO2)c2cnncc12

conformer: shape | energy above the lowest (kJ/mol)
1: C1-P2-C4-C5 -118°; C4-C5-C6-F7 74°; C9-C10-C11-N12 -15°; C11-N12-C13-C14 120°; N12 on C13 equatorial | 0.00
2: C1-P2-C4-C5 140°; C4-C5-C6-F7 75°; C9-C10-C11-N12 180°; C11-N12-C13-C14 -116°; N12 on C13 axial | 5.49
3: C1-P2-C4-C5 89°; C4-C5-C6-F7 174°; C9-C10-C11-N12 -4°; C11-N12-C13-C14 120°; N12 on C13 equatorial | 5.61
4: C1-P2-C4-C5 120°; C4-C5-C6-F7 161°; C9-C10-C11-N12 -171°; C11-N12-C13-C14 146°; N12 on C13 axial | 5.90
5: C1-P2-C4-C5 22°; C4-C5-C6-F7 56°; C9-C10-C11-N12 -178°; C11-N12-C13-C14 -117°; N12 on C13 axial | 15.01

CP(C)c1c(C(F)F)cc(/C=N\[C@@H]2CCCCO2)c2cnncc12

1: C1-P2-C4-C5 -48°; C4-C5-C6-F7 108°; C9-C10-C11-N12 109°; C11-N12-C13-C14 123°; N12 on C13 equatorial | 0.00
2: C1-P2-C4-C5 86°; C4-C5-C6-F7 -67°; C9-C10-C11-N12 111°; C11-N12-C13-C14 122°; N12 on C13 equatorial | 1.19
3: C1-P2-C4-C5 16°; C4-C5-C6-F7 -176°; C9-C10-C11-N12 110°; C11-N12-C13-C14 122°; N12 on C13 equatorial | 5.42
4: C1-P2-C4-C5 119°; C4-C5-C6-F7 -79°; C9-C10-C11-N12 74°; C11-N12-C13-C14 159° | 14.24
5: C1-P2-C4-C5 -131°; C4-C5-C6-F7 -84°; C9-C10-C11-N12 -63°; C11-N12-C13-C14 106° | 18.55

CP(C)c1c([C@@H](O)C(F)(F)F)c[nH]c1C/C=N/O

1: C1-P2-C4-C5 -121°; C4-C5-C6-O7 -44°; C5-C6-O7-H26 49°; C5-C6-C8-F9 177°; N13-C14-C15-C16 47° | 0.00
2: C1-P2-C4-C5 -48°; C4-C5-C6-O7 88°; C5-C6-O7-H26 38°; C5-C6-C8-F9 175°; N13-C14-C15-C16 56° | 1.76
3: C1-P2-C4-C5 145°; C4-C5-C6-O7 -44°; C5-C6-O7-H26 47°; C5-C6-C8-F9 175°; N13-C14-C15-C16 112° | 3.35
4: C1-P2-C4-C5 -52°; C4-C5-C6-O7 122°; C5-C6-O7-H26 -179°; C5-C6-C8-F9 -60°; N13-C14-C15-C16 -57° | 5.07

CP(C)c1c([C@@H](O)C(F)(F)F)c[nH]c1C/C=N\O

1: C1-P2-C4-C5 -121°; C4-C5-C6-O7 -45°; C5-C6-O7-H26 49°; C5-C6-C8-F9 -63°; N13-C14-C15-C16 -71°; hydrogen bond N13-H···O18 2.19 Å | 0.00
2: C1-P2-C4-C5 55°; C4-C5-C6-O7 88°; C5-C6-O7-H26 36°; C5-C6-C8-F9 175°; N13-C14-C15-C16 -65°; hydrogen bond N13-H···O18 2.15 Å | 1.08
3: C1-P2-C4-C5 52°; C4-C5-C6-O7 124°; C5-C6-O7-H26 -179°; C5-C6-C8-F9 62°; N13-C14-C15-C16 -64°; hydrogen bond N13-H···O18 2.15 Å | 4.84